Calculated conformers (gas phase, atoms numbered as in the SMILES, hydrogens last, ±0.004 eV)

**CC(C)(C)[C@]12CCCCC[C@@H](Cl)[C@]1(F)NCC2**

conformer: shape | ΔE (eV)
1: C1-C2-C5-C6 68° | 0.000
2: C1-C2-C5-C6 -157° | 0.091
3: C1-C2-C5-C6 -43° | 0.103
4: C1-C2-C5-C6 -162° | 0.192

**CC(C)(C)[C@]12CCCCC[C@@H](Cl)[C@@]1(F)NCC2**

1: C1-C2-C5-C6 75° | 0.000
2: C1-C2-C5-C6 -55° | 0.144

**CC(C)(C)[C@]12CCCCC[C@H]1[C@H](CCO)CCC2**

1: C1-C2-C5-C6 74°; C11-C12-C13-C14 -179°; C12-C13-C14-O15 -55°; C13-C14-O15-H44 -62° | 0.000
2: C1-C2-C5-C6 -79°; C11-C12-C13-C14 177°; C12-C13-C14-O15 -58°; C13-C14-O15-H44 -177°; C2 on C5 equatorial; C6 on C5 axial; C10 on C11 equatorial; C13 on C12 equatorial | 0.028
3: C1-C2-C5-C6 162°; C11-C12-C13-C14 176°; C12-C13-C14-O15 -169°; C13-C14-O15-H44 -175°; C2 on C5 equatorial; C6 on C5 axial; C10 on C11 equatorial; C13 on C12 equatorial | 0.055
4: C1-C2-C5-C6 -79°; C11-C12-C13-C14 177°; C12-C13-C14-O15 -168°; C13-C14-O15-H44 -62°; C2 on C5 equatorial; C6 on C5 axial; C10 on C11 equatorial; C13 on C12 equatorial | 0.061
5: C1-C2-C5-C6 -78°; C11-C12-C13-C14 -58°; C12-C13-C14-O15 179°; C13-C14-O15-H44 58°; C2 on C5 equatorial; C6 on C5 axial; C10 on C11 equatorial; C13 on C12 equatorial | 0.078